Conformers, calculated (gas phase, atoms numbered as in the SMILES, hydrogens last, from a machine-learned potential, ±0.1 kcal/mol)

COc1ccc(CC(=O)C(=O)CB(O)O)cc1:

{"conformer": "1", "shape": "C1-O2-C3-C4 -179°; C5-C6-C7-C8 75°; C6-C7-C8-O9 -107°; C7-C8-C10-O11 26°; C8-C10-C12-B13 -152°; hydrogen bond O15-H···O11 1.94 Å", "delta_e_kcal_per_mol": 0.00}
{"conformer": "2", "shape": "C1-O2-C3-C4 177°; C5-C6-C7-C8 -80°; C6-C7-C8-O9 106°; C7-C8-C10-O11 -27°; C8-C10-C12-B13 -85°", "delta_e_kcal_per_mol": 0.61}
{"conformer": "3", "shape": "C1-O2-C3-C4 3°; C5-C6-C7-C8 -76°; C6-C7-C8-O9 109°; C7-C8-C10-O11 -27°; C8-C10-C12-B13 -85°", "delta_e_kcal_per_mol": 2.81}
{"conformer": "4", "shape": "C1-O2-C3-C4 3°; C5-C6-C7-C8 -98°; C6-C7-C8-O9 -108°; C7-C8-C10-O11 27°; C8-C10-C12-B13 88°", "delta_e_kcal_per_mol": 2.86}
{"conformer": "5", "shape": "C1-O2-C3-C4 -179°; C5-C6-C7-C8 -81°; C6-C7-C8-O9 98°; C7-C8-C10-O11 -15°; C8-C10-C12-B13 -63°", "delta_e_kcal_per_mol": 4.32}

COc1ccc(CC(=O)C(=O)CC(F)F)cc1:

{"conformer": "1", "shape": "C1-O2-C3-C4 1°; C5-C6-C7-C8 -99°; C6-C7-C8-O9 -104°; C7-C8-C10-O11 21°; C8-C10-C12-C13 167°", "delta_e_kcal_per_mol": 0.00}
{"conformer": "2", "shape": "C1-O2-C3-C4 -180°; C5-C6-C7-C8 -100°; C6-C7-C8-O9 -102°; C7-C8-C10-O11 19°; C8-C10-C12-C13 -167°", "delta_e_kcal_per_mol": 0.08}
{"conformer": "3", "shape": "C1-O2-C3-C4 179°; C5-C6-C7-C8 -83°; C6-C7-C8-O9 99°; C7-C8-C10-O11 -23°; C8-C10-C12-C13 -63°", "delta_e_kcal_per_mol": 0.15}
{"conformer": "4", "shape": "C1-O2-C3-C4 -180°; C5-C6-C7-C8 -98°; C6-C7-C8-O9 -97°; C7-C8-C10-O11 9°; C8-C10-C12-C13 -66°", "delta_e_kcal_per_mol": 0.50}
{"conformer": "5", "shape": "C1-O2-C3-C4 180°; C5-C6-C7-C8 -100°; C6-C7-C8-O9 -100°; C7-C8-C10-O11 11°; C8-C10-C12-C13 -69°", "delta_e_kcal_per_mol": 0.51}